Bonds broken and formed (calculated, gas phase, 298.15 K, bond dissociation enthalpies in kJ/mol, ±2 kJ/mol)

CC(=O)OPC[N+](=O)[O-] + water, O → peracetic acid, CC(=O)OO + O=[N+]([O-])CP
Broken: O-P in CC(=O)OPC[N+](=O)[O-] 363, O-H in water, O 496
Formed: O-O in peracetic acid, CC(=O)OO 192, P-H in O=[N+]([O-])CP 348
ΔH = 859 - 540 = 319 kJ/mol

CC(=O)PCc1ccco1 + chlorine, ClCl → CC(=O)PCCl + 2-chlorofuran, Clc1ccco1
Broken: C-C in CC(=O)PCc1ccco1 456, Cl-Cl in chlorine, ClCl 242
Formed: C-Cl in CC(=O)PCCl 328, C-Cl in 2-chlorofuran, Clc1ccco1 423
ΔH = 698 - 751 = -53 kJ/mol